# Calculated geometry and vibrations of CO[C@@]1(CC#C[C@@H]2CCN[C@@H]3CC[C@@H]3C2)CN[C@H](Cl)[C@H]2N[C@]21F, C17H25ClFN3O (isolated molecules, Å, at the energy minimum)

48
CO[C@@]1(CC#C[C@@H]2CCN[C@@H]3CC[C@@H]3C2)CN[C@H](Cl)[C@H]2N[C@]21F C17H25ClFN3O
C 2.000 2.461 -4.331
C 1.727 1.347 -2.212
N 0.997 3.720 -1.630
H 0.117 -1.863 1.325
H 2.125 0.167 -0.466
C -1.347 -2.052 -0.255
C 1.118 0.068 -2.807
H -3.043 -0.858 -0.823
C -2.379 -0.046 1.031
C -2.599 -1.230 0.101
H 2.785 2.994 -4.861
H -0.339 3.200 -0.009
H -1.343 -4.266 3.878
H -3.186 -1.747 3.012
N -1.678 -0.437 2.248
N 2.850 2.130 -0.159
H 1.962 3.418 1.177
C -0.599 -2.606 0.977
C 1.706 2.580 0.536
H -1.829 -2.137 5.024
H 2.011 3.797 -1.682
C -0.872 -3.397 3.425
C -1.276 -2.059 4.091
H -2.330 -3.624 1.759
H 0.199 -3.581 3.352
H 1.955 -0.558 -3.124
H -1.775 0.712 0.526
C -0.450 -1.299 -1.135
H -0.037 -3.495 0.682
H -1.710 -2.909 -0.832
H -3.329 -1.907 0.548
C -2.102 -1.682 2.844
H -1.699 0.310 2.930
H -3.365 0.395 1.236
H 1.188 3.152 -4.104
F -0.546 2.154 -2.416
H 0.543 0.322 -3.696
H 3.631 1.981 0.460
O 2.605 1.954 -3.150
H -0.437 -1.379 4.229
Cl 0.984 1.339 1.693
C 2.605 0.979 -1.019
H 3.558 0.633 -1.413
C -1.548 -2.945 2.108
H 1.626 1.661 -4.970
C 0.619 2.936 -0.435
C 0.647 2.340 -1.780
C 0.260 -0.673 -1.884

Harmonic vibrations (cm^-1): 19, 24, 35, 50, 56, 80, 96, 108, 132, 154, 182, 197, 211, 232, 251, 279, 284, 296, 300, 320, 328, 342, 348, 375, 388, 405, 406, 427, 439, 508, 526, 535, 558, 571, 610, 634, 655, 661, 691, 706, 727, 762, 783, 813, 840, 852, 859, 886, 894, 916, 918, 943, 958, 965, 971, 984, 1003, 1010, 1039, 1059, 1074, 1082, 1093, 1100, 1111, 1131, 1139, 1145, 1162, 1168, 1169, 1188, 1194, 1197, 1205, 1213, 1238, 1242, 1247, 1257, 1265, 1266, 1268, 1271, 1280, 1286, 1311, 1313, 1319, 1340, 1349, 1360, 1364, 1368, 1386, 1396, 1400, 1408, 1432, 1460, 1474, 1478, 1482, 1485, 1489, 1495, 1496, 1500, 1507, 1512, 1514, 1519, 2307, 2951, 2955, 3014, 3029, 3036, 3042, 3044, 3048, 3048, 3056, 3062, 3069, 3092, 3099, 3101, 3113, 3114, 3122, 3124, 3132, 3145, 3193, 3473, 3538, 3589
Zero-point energy: 257.7 kcal/mol
Entropy at 298.15 K (vibrations below 60 cm^-1 counted as 60): 639.3 J/(mol K)
Rotational constants (GHz): 0.470, 0.151, 0.138